## Enthalpies of isomers, computed (isolated molecules, 298.15 K)

### C4H9BO6 (±0.2 kcal/mol)

isomer: relative enthalpy (kcal/mol)
- O=C(O)[C@@H](O)[C@@H](O)CB(O)O: 0.0
- O=C(O)[C@@H](O)[C@H](O)CB(O)O: 2.2

### C5H8F3N (±0.19 kcal/mol)

- CN(/C=C\F)CC(F)F: 0.0
- CN(/C=C/F)CC(F)F: 0.4

### C14H12N2S (±0.7 kcal/mol)

- Sc1ccc2nc(Cc3ccccc3)[nH]c2c1: 0.0
- CSc1ccc2nc(-c3ccccc3)[nH]c2c1: 0.5
- Sc1nc2ccc(Cc3ccccc3)cc2[nH]1: 3.0
- C[C@@H](c1cscn1)c1cccc2cnccc12: 9.9
- CN(c1ccc2ccccc2c1)c1nccs1: 13.5